## Bond dissociation enthalpy by substituent (calculated, isolated molecules, 298.15 K, ±2 kJ/mol)

| substituent | molecule | product | bond dissociation enthalpy (kJ/mol) |
| --- | --- | --- | --- |
| formyl | O=CC(CO)NC(=O)c1ccccc1 | O=C[C](CO)NC(=O)c1ccccc1 + [H] | 331.8 |
| acetyl | CC(=O)C(CO)NC(=O)c1ccccc1 | CC(=O)[C](CO)NC(=O)c1ccccc1 + [H] | 340.1 |
| carboxy | O=C(NC(CO)C(=O)O)c1ccccc1 | O=C(O)[C](CO)NC(=O)c1ccccc1 + [H] | 361.0 |
| methylthio | CSC(CO)NC(=O)c1ccccc1 | CS[C](CO)NC(=O)c1ccccc1 + [H] | 379.1 |
| dimethylamino | CN(C)C(CO)NC(=O)c1ccccc1 | CN(C)[C](CO)NC(=O)c1ccccc1 + [H] | 380.4 |
| ethyl | CCC(CO)NC(=O)c1ccccc1 | CC[C](CO)NC(=O)c1ccccc1 + [H] | 384.6 |
| methyl | CC(CO)NC(=O)c1ccccc1 | C[C](CO)NC(=O)c1ccccc1 + [H] | 385.6 |
| H | O=C(NCCO)c1ccccc1 | O=C(N[CH]CO)c1ccccc1 + [H] | 389.6 |
| hydroxy | O=C(NC(O)CO)c1ccccc1 | O=C(N[C](O)CO)c1ccccc1 + [H] | 392.4 |
| bromo | O=C(NC(Br)CO)c1ccccc1 | O=C(N[C](Br)CO)c1ccccc1 + [H] | 403.6 |
| fluoro | O=C(NC(F)CO)c1ccccc1 | O=C(N[C](F)CO)c1ccccc1 + [H] | 405.2 |
| acetoxy | CC(=O)OC(CO)NC(=O)c1ccccc1 | CC(=O)O[C](CO)NC(=O)c1ccccc1 + [H] | 416.0 |

| substituent | molecule | product | bond dissociation enthalpy (kJ/mol) |
| --- | --- | --- | --- |
| tert-butyl | CC(C)(C)c1ccc2c(C3CC3)c[nH]c2c1 | CC(C)(C)c1c[c]c2c(C3CC3)c[nH]c2c1 + [H] | 469.3 |
| aminomethyl | NCc1ccc2c(C3CC3)c[nH]c2c1 | NCc1c[c]c2c(C3CC3)c[nH]c2c1 + [H] | 470.2 |
| phenyl | c1ccc(-c2ccc3c(C4CC4)c[nH]c3c2)cc1 | [c]1cc(-c2ccccc2)cc2[nH]cc(C3CC3)c12 + [H] | 470.6 |
| mercapto | Sc1ccc2c(C3CC3)c[nH]c2c1 | Sc1c[c]c2c(C3CC3)c[nH]c2c1 + [H] | 470.7 |
| H | c1ccc2c(C3CC3)c[nH]c2c1 | [c]1cccc2[nH]cc(C3CC3)c12 + [H] | 470.8 |
| methoxy | COc1ccc2c(C3CC3)c[nH]c2c1 | COc1c[c]c2c(C3CC3)c[nH]c2c1 + [H] | 470.9 |
| hydroxymethyl | OCc1ccc2c(C3CC3)c[nH]c2c1 | OCc1c[c]c2c(C3CC3)c[nH]c2c1 + [H] | 471.4 |
| acetamido | CC(=O)Nc1ccc2c(C3CC3)c[nH]c2c1 | CC(=O)Nc1c[c]c2c(C3CC3)c[nH]c2c1 + [H] | 471.7 |
| ethynyl | C#Cc1ccc2c(C3CC3)c[nH]c2c1 | C#Cc1c[c]c2c(C3CC3)c[nH]c2c1 + [H] | 471.9 |
| carboxy | O=C(O)c1ccc2c(C3CC3)c[nH]c2c1 | O=C(O)c1c[c]c2c(C3CC3)c[nH]c2c1 + [H] | 472.5 |
| formyl | O=Cc1ccc2c(C3CC3)c[nH]c2c1 | O=Cc1c[c]c2c(C3CC3)c[nH]c2c1 + [H] | 472.7 |
| nitro | O=[N+]([O-])c1ccc2c(C3CC3)c[nH]c2c1 | O=[N+]([O-])c1c[c]c2c(C3CC3)c[nH]c2c1 + [H] | 474.3 |